**Calculated conformers (isolated molecules, atoms numbered as in the SMILES, hydrogens last, ±0.1 kcal/mol)**

COC[P@@](C)c1ccccc1:

conformer,shape,energy above the lowest (kcal/mol)
1,C1-O2-C3-P4 -177°; O2-C3-P4-C5 -45°; C3-P4-C6-C7 -62°,0.00
2,C1-O2-C3-P4 -179°; O2-C3-P4-C5 -45°; C3-P4-C6-C7 121°,0.01
3,C1-O2-C3-P4 -178°; O2-C3-P4-C5 -47°; C3-P4-C6-C7 111°,0.03
4,C1-O2-C3-P4 179°; O2-C3-P4-C5 73°; C3-P4-C6-C7 77°,1.00

COC[P@@](C)c1ccnc(N(N)CNC(=O)CN/C=N\O)n1:

conformer,shape,energy above the lowest (kcal/mol)
1,C1-O2-C3-P4 179°; O2-C3-P4-C5 175°; C3-P4-C6-C7 52°; N9-C10-N11-N12 -14°; C10-N11-N12-H33 -44°,0.00
2,C1-O2-C3-P4 180°; O2-C3-P4-C5 -49°; C3-P4-C6-C7 27°; N9-C10-N11-N12 -15°; C10-N11-N12-H33 -17°,0.97
3,C1-O2-C3-P4 -75°; O2-C3-P4-C5 176°; C3-P4-C6-C7 37°; N9-C10-N11-N12 -177°; C10-N11-N12-H33 -30°; hydrogen bond N18-H···O16 2.09 Å,3.67
4,C1-O2-C3-P4 -75°; O2-C3-P4-C5 -30°; C3-P4-C6-C7 62°; N9-C10-N11-N12 162°; C10-N11-N12-H33 -34°,5.45